Bonds broken and formed, calculated (isolated molecules, 298.15 K, bond dissociation enthalpies in kJ/mol, ±2 kJ/mol)

CCC(N)(O)CCC#N + N (ammonia) → N#CCCN + CCC(N)O
Broken: C-C in CCC(N)(O)CCC#N 363.8, N-H in N (ammonia) 448.6
Formed: C-N in N#CCCN 365.9, C-H in CCC(N)O 392.4
ΔH = 812.4 - 758.3 = 54.1 kJ/mol

CCC(N)(O)CCCO + C (methane) → CC(C)C(N)(O)CCCO + [H][H] (hydrogen)
Broken: C-H in CCC(N)(O)CCCO 418.1, C-H in C (methane) 438.0
Formed: C-C in CC(C)C(N)(O)CCCO 361.1, H-H in [H][H] (hydrogen) 435.4
ΔH = 856.1 - 796.5 = 59.6 kJ/mol